Calculated positions (Å) and forces (eV/Å, ±0.009), a distorted molecule. Atoms in the order of the SMILES, hydrogens last

C#CC[C@H]1C=CCC[C@H]1Oc1ccccc1:

Energy above the relaxed shape: 9.442 eV

atom x y z Fx Fy Fz
C1 -3.756 1.538 0.631 0.926 -0.048 0.569
C2 -3.263 0.521 0.107 -1.490 3.915 1.824
C3 -2.657 -0.645 -0.451 -3.923 1.399 -6.091
C4 -1.644 -1.262 0.339 -3.760 -5.687 1.325
C5 -1.515 -2.608 -0.307 13.121 1.767 2.485
C6 0.030 -2.980 -0.388 -3.192 -4.332 -1.232
C7 1.236 -2.459 0.393 -8.765 -4.714 5.517
C8 0.476 -1.403 1.277 7.860 -3.035 8.234
C9 -0.420 -0.557 0.762 -1.898 2.777 -6.028
O10 0.251 0.068 -0.416 -4.039 -4.194 -0.986
C11 0.861 1.180 -0.543 2.809 1.419 2.485
C12 1.439 1.482 -1.789 -3.764 -3.668 1.206
C13 2.320 2.411 -1.810 5.266 5.763 -1.657
C14 2.641 3.145 -0.687 2.144 2.408 1.238
C15 2.155 2.789 0.576 1.700 1.987 -3.077
C16 1.334 1.798 0.680 -4.677 -3.814 -1.396
H17 -3.995 2.502 1.259 0.445 -2.649 -1.862
H18 -2.194 -0.357 -1.575 -1.154 -0.692 2.839
H19 -3.740 -1.365 -0.806 3.560 1.519 1.259
H20 -2.249 -1.693 1.291 1.498 1.740 -1.040
H21 -1.970 -3.264 -0.864 -3.637 -2.784 -2.672
H22 0.312 -4.167 -0.794 -1.318 3.438 0.639
H23 1.876 -1.892 0.015 5.713 3.815 -4.252
H24 1.665 -3.295 1.114 -0.741 1.767 -1.739
H25 1.502 -0.823 1.624 -2.803 -0.558 -0.103
H26 -0.028 -1.730 2.349 1.478 -0.064 -2.593
H27 -0.867 0.112 1.360 -0.448 3.217 2.576
H28 1.252 0.935 -2.669 -0.650 -0.849 -0.609
H29 2.898 2.733 -2.743 -1.167 -0.723 1.175
H30 3.350 4.045 -0.739 -1.090 -1.563 -0.141
H31 2.244 3.258 1.455 1.501 2.495 2.764
H32 0.832 1.547 1.631 0.494 -0.053 -0.653

Bond to hydrogen, length, relaxed length, force on H away from its neighbour:
C1–H17 1.175 1.062 -3.259
C3–H18 1.249 1.090 -3.142
C3–H19 1.348 1.091 -4.003
C4–H20 1.208 1.096 -2.192
C5–H21 0.973 1.084 5.105
C6–H22 1.286 1.083 -3.665
C7–H23 0.935 1.093 7.944
C7–H24 1.184 1.092 -2.574
C8–H25 1.229 1.090 -2.633
C8–H26 1.229 1.092 -2.851
C9–H27 1.002 1.092 3.883
C12–H28 1.053 1.081 1.066
C13–H29 1.144 1.081 -1.752
C14–H30 1.147 1.080 -1.894
C15–H31 1.000 1.081 3.732
C16–H32 1.104 1.079 -0.775